## Computed heats of reaction (gas phase, 298.15 K, ±0.6 kcal/mol)

| reaction | reaction enthalpy (kcal/mol) |
| --- | --- |
| CC(C)(C)C1CCO1 + ClCl -> CC(C)(C)C1OCC1Cl + Cl | -30.3 |
| CC(C)(C)C1CCO1 + ClCl -> CC(C)(C)C1CC(Cl)O1 + Cl | -34.7 |
| CC(C)(C)C1CCO1 + C -> CC(C)C + CC1CCO1 | 5.3 |